# Isomers, calculated (isolated molecules, 298.15 K, ±1 kJ/mol)

## C11H19NO

isomer: ΔH relative to the lowest isomer listed (kJ/mol)
- C=C[C@H](OC/C=C/C1CC1)N(C)C: 0
- C=C[C@H](OC/C=C\C1CC1)N(C)C: 0

## C10H19NO2S

- CS[C@H]1C[C@H](CO)CC[C@@H]1NC(C)=O: 7
- CS[C@H]1C[C@@H](CO)CC[C@H]1NC(C)=O: 6
- CS[C@H]1C[C@@H](CO)CC[C@@H]1NC(C)=O: 1
- CS[C@H]1C[C@H](CO)CC[C@H]1NC(C)=O: 0

## C6H9FO4S

- CS(=O)(=O)/C(O)=C\C(=O)CCF: 30
- CS(=O)(=O)/C(O)=C/C(=O)CCF: 0

## C12H18N4OS

- Nc1cscc1NC(=O)N[C@H]1C[C@H]2CCN[C@@H]2C1: 47
- Nc1cscc1NC(=O)N[C@H]1C[C@@H]2CCN[C@H]2C1: 44
- Nc1cscc1NC(=O)N[C@H]1C[C@H]2CCN[C@H]2C1: 5
- Nc1cscc1NC(=O)N[C@H]1C[C@@H]2CCN[C@@H]2C1: 0